Calculated bond strengths of NCC1CCCC(C(=O)O)N1 (gas phase, 298.15 K, some bonds left out, ±0.5 kcal/mol)

| bond | radicals formed | bond dissociation enthalpy (kcal/mol) |
| --- | --- | --- |
| O-H | NCC1CCCC(C([O])=O)N1 + hydrogen atom ([H]) | 109.3 |
| C-O | NCC1CCCC([C]=O)N1 + hydroxyl radical ([OH]) | 108.8 |
| C-H | NCC1CC[CH]C(C(=O)O)N1 + hydrogen atom ([H]) | 101.1 |
| C-H | NCC1[CH]CCC(C(=O)O)N1 + hydrogen atom ([H]) | 99.8 |
| N-H | [NH]CC1CCCC(C(=O)O)N1 + hydrogen atom ([H]) | 99.2 |
| C-H | NCC1C[CH]CC(C(=O)O)N1 + hydrogen atom ([H]) | 99.2 |
| N-H | NCC1CCCC(C(=O)O)[N]1 + hydrogen atom ([H]) | 97.3 |
| C-H | N[CH]C1CCCC(C(=O)O)N1 + hydrogen atom ([H]) | 93.5 |
| C-H | NC[C]1CCCC(C(=O)O)N1 + hydrogen atom ([H]) | 90.5 |
| C-N | amino radical ([NH2]) + [CH2]C1CCCC(C(=O)O)N1 | 87.2 |
| C-C | NCC1CCC[CH]N1 + O=[C]O | 84.3 |
| C-C | [CH2]N + O=C(O)C1CCC[CH]N1 | 77.3 |